## Reaction enthalpies from bond strengths, calculated (isolated molecules, 298.15 K, bond dissociation enthalpies in kcal/mol, from a machine-learned potential, ±0.6 kcal/mol)

CC(CCO)[N+](=O)[O-] + OO -> OCCO + CC(O)[N+](=O)[O-]; broken C-C in CC(CCO)[N+](=O)[O-] 87.7, O-O in OO 50.1; formed C-O in OCCO 95.7, C-O in CC(O)[N+](=O)[O-] 94.9; ΔH 137.8 - 190.6 = -52.8 kcal/mol

CC(CCc1ccccc1)C(=O)O + CCl -> C + CC(CCc1ccccc1Cl)C(=O)O; broken H-C in CC(CCc1ccccc1)C(=O)O 112.4, C-Cl in CCl 83.6; formed H-C in C 104.7, C-Cl in CC(CCc1ccccc1Cl)C(=O)O 97.3; ΔH 196.0 - 202.0 = -6.0 kcal/mol

CC(CCc1ccccc1)C(N)=O + BrBr -> CC(CBr)C(N)=O + BrCc1ccccc1; broken C-C in CC(CCc1ccccc1)C(N)=O 79.5, Br-Br in BrBr 46.0; formed C-Br in CC(CBr)C(N)=O 72.1, C-Br in BrCc1ccccc1 58.5; ΔH 125.5 - 130.6 = -5.1 kcal/mol